Electron affinities of radicals, calculated (isolated molecules, 298.15 K, ±0.5 kcal/mol):

radical	anion	electron affinity (kcal/mol)
CN1CCN(C([O])=O)CC1	CN1CCN(C(=O)[O-])CC1	77.7